Geometry of Cc1ccc([C@@H]2[C@H]3C=CC=C[C@H]32)cc1, C14H14, computed (isolated molecules, Å, at the energy minimum)

28
Cc1ccc([C@@H]2[C@H]3C=CC=C[C@H]32)cc1
C -2.479 -1.484 3.828
C -0.493 -1.430 2.274
C 1.144 -0.384 -1.715
C 2.149 2.015 -2.946
H 1.168 -1.325 0.937
H -2.249 -0.855 4.689
C -2.370 -0.051 1.754
C 0.254 0.517 -0.894
H -0.010 -2.163 2.908
H -3.559 -1.476 3.693
H 2.230 0.493 0.057
C 1.196 -0.218 -3.171
C -1.706 0.429 0.631
H -0.316 1.238 -1.466
C -0.422 -0.012 0.310
C -1.775 -0.987 2.597
C 2.304 1.893 -1.614
H -2.173 -2.500 4.071
C 1.584 0.939 -3.740
H -3.367 0.308 1.976
H 0.927 -1.066 -3.787
C 0.174 -0.953 1.153
H 1.580 1.036 -4.816
H 2.868 2.632 -1.060
H 1.242 -1.391 -1.332
H -2.192 1.155 -0.008
H 2.548 2.880 -3.457
C 1.744 0.760 -0.872

Rotational constants (GHz): 2.428, 0.318, 0.314